## Effects of one substituent, calculated (isolated molecules, 298.15 K, machine-learned potential, ±2 kJ/mol)

### Bond dissociation enthalpy

substituent	molecule	product	bond dissociation enthalpy (kJ/mol)
chloro	CS(=O)(=O)C(N)(O)CCl	CS(=O)(=O)C(N)(O)[CH]Cl + [H]	406.5
aminomethyl	CS(=O)(=O)C(N)(O)CCN	CS(=O)(=O)C(N)(O)[CH]CN + [H]	409.9
fluoro	CS(=O)(=O)C(N)(O)CF	CS(=O)(=O)C(N)(O)[CH]F + [H]	420.3
H	CC(N)(O)S(C)(=O)=O	[CH2]C(N)(O)S(C)(=O)=O + [H]	429.4
methylsulfonyl	CS(=O)(=O)CC(N)(O)S(C)(=O)=O	CS(=O)(=O)[CH]C(N)(O)S(C)(=O)=O + [H]	436.3

substituent	molecule	product	bond dissociation enthalpy (kJ/mol)
trimethylsilyl	C[Si](C)(C)c1ccc([N+](=O)[O-])o1	C[Si](C)(C)c1c[c]c([N+](=O)[O-])o1 + [H]	508.6
isopropyl	CC(C)c1ccc([N+](=O)[O-])o1	CC(C)c1c[c]c([N+](=O)[O-])o1 + [H]	508.6
methoxy	COc1ccc([N+](=O)[O-])o1	COc1c[c]c([N+](=O)[O-])o1 + [H]	509.5
formyl	O=Cc1ccc([N+](=O)[O-])o1	O=Cc1c[c]c([N+](=O)[O-])o1 + [H]	511.7
nitroamino	O=[N+]([O-])Nc1ccc([N+](=O)[O-])o1	O=[N+]([O-])Nc1c[c]c([N+](=O)[O-])o1 + [H]	512.4

### Deprotonation enthalpy

substituent	molecule	product	deprotonation enthalpy (kJ/mol)
trifluoromethyl	O=C(CCO)CC(F)(F)F	O=C([CH-]CO)CC(F)(F)F	1455.6
4-(trifluoromethyl)phenyl	O=C(CCO)Cc1ccc(C(F)(F)F)cc1	O=C([CH-]CO)Cc1ccc(C(F)(F)F)cc1	1455.8
2-oxopropyl	CC(=O)CCC(=O)CCO	CC(=O)CCC(=O)[CH-]CO	1476.2
4-methylphenyl	Cc1ccc(CC(=O)CCO)cc1	Cc1ccc(CC(=O)[CH-]CO)cc1	1484.2
cyclopropyl	O=C(CCO)CC1CC1	O=C([CH-]CO)CC1CC1	1492.2